Isomers, calculated (gas phase, 298.15 K, ±2 kJ/mol)

C10H20O2:

isomer,enthalpy above the lowest of these (kJ/mol)
CC(C)(C)[C@H]1CCC[C@@H](CO)O1,0.0
CO[C@H]1CCC[C@H](C(C)(C)C)O1,18.4
CO[C@H]1CCCC[C@@H](OC)CC1,116.9

C5H8N2O2S2:

isomer,enthalpy above the lowest of these (kJ/mol)
CSc1nc(S(C)(=O)=O)c[nH]1,0.0
CSc1c[nH]c(S(C)(=O)=O)n1,11.7
CSc1cc(S(C)(=O)=O)[nH]n1,59.6
CSc1cc(S(C)(=O)=O)n[nH]1,63.3
C#CCNC(=S)NS(C)(=O)=O,132.9
CC#CNC(=S)NS(C)(=O)=O,141.1